**Heats of reaction (calculated, gas phase, 298.15 K, from a machine-learned potential, ±0.02 eV)**

{"reaction": "CC(Cl)C(C)(C)C + chlorine (ClCl) → CC(C)(C)C(Cl)CCl + hydrogen chloride (Cl)", "type": "chlorination of a saturated carbon", "heat_of_reaction_ev": -1.130, "gibbs_energy_of_reaction_ev": -1.111}
{"reaction": "CC(Cl)C(F)F + water (O) → CC(O)C(F)F + hydrogen chloride (Cl)", "type": "exchange of chlorine for hydroxyl", "heat_of_reaction_ev": 0.109, "gibbs_energy_of_reaction_ev": 0.133}
{"reaction": "CC(Cl)C1CC1 → vinylcyclopropane (C=CC1CC1) + hydrogen chloride (Cl)", "type": "loss of hydrogen chloride", "heat_of_reaction_ev": 0.792, "gibbs_energy_of_reaction_ev": 0.329}
{"reaction": "CC(Cl)CCF + chlorine (ClCl) → CC(Cl)C(Cl)CF + hydrogen chloride (Cl)", "type": "chlorination of a saturated carbon", "heat_of_reaction_ev": -1.206, "gibbs_energy_of_reaction_ev": -1.172}
{"reaction": "CC(Cl)CS(C)(=O)=O + chlorine (ClCl) → CS(=O)(=O)CC(Cl)CCl + hydrogen chloride (Cl)", "type": "chlorination of a saturated carbon", "heat_of_reaction_ev": -1.125, "gibbs_energy_of_reaction_ev": -1.089}
{"reaction": "CC(Cl)OC(F)(F)F + chlorine (ClCl) → FC(F)(F)OC(Cl)CCl + hydrogen chloride (Cl)", "type": "chlorination of a saturated carbon", "heat_of_reaction_ev": -1.091, "gibbs_energy_of_reaction_ev": -1.069}